# Tautomeric equilibria, calculated (gas phase, 298.15 K, from a machine-learned potential, ±0.4 kcal/mol)

tautomer A: tautomer B | ΔH (A to B) (kcal/mol) | ΔG (A to B) (kcal/mol)
NCC(O)C(=O)CO: NCC(=O)C(O)CO | -0.1 | -0.5
NCC(O)C(=O)CO: NC=C(O)C(O)CO | 7.8 | 7.8
NCC(O)C(=O)CO: NCC(O)C(O)C=O | 2.0 | 2.2
NCC(O)C(=O)CO: NCC(O)C(O)=CO | 9.2 | 9.7
O=C(CO)C(O)C1CC1: OC=C(O)C(O)C1CC1 | 8.8 | 8.9
O=C(CO)C(O)C1CC1: OCC(O)=C(O)C1CC1 | 10.0 | 10.0
O=C(CO)C(O)C1CC1: O=C(C(O)CO)C1CC1 | -4.4 | -4.1
O=C(CO)C(O)C1CC1: OCC(O)C(O)=C1CC1 | 20.7 | 20.9
O=C(CO)C(O)C1CO1: O=C(C(O)CO)C1CO1 | 0.2 | 0.3
O=C(CO)C(O)C1CO1: OC=C(O)C(O)C1CO1 | 7.4 | 7.3
O=C(CO)C(O)C1CO1: O=CC(O)C(O)C1CO1 | 1.8 | 1.8
O=C(CO)C(O)C1CO1: OCC(O)=C(O)C1CO1 | 9.8 | 9.1
O=C(CO)C(O)CCO: O=C(CCO)C(O)CO | -0.2 | 0.2
O=C(CO)C(O)CCO: OCC=C(O)C(O)CO | 11.0 | 11.0
O=C(CO)C(O)CCO: OCCC(O)=C(O)CO | 10.6 | 9.8
O=C(CO)C(O)CCO: OC=C(O)C(O)CCO | 11.1 | 11.1
O=C(CO)C(O)F: OCC(O)=C(O)F | 13.7 | 13.9
O=C(CO)C(O)F: OC=C(O)C(O)F | 6.3 | 6.5
O=C(CO)C(O)F: O=C(F)C(O)CO | -9.1 | -8.8
O=C(CO)C(O)F: O=CC(O)C(O)F | -0.4 | 0.2
O=C(CO)C(O)S: OCC(O)=C(O)S | 8.8 | 8.8
O=C(CO)C(O)S: O=CC(O)C(O)S | 2.2 | 2.7
O=C(CO)C(O)S: OCC(O)C(O)=S | -2.3 | -1.6
O=C(CO)C(O)S: O=C(S)C(O)CO | -6.1 | -5.6